# Conformers, computed (gas phase, atoms numbered as in the SMILES, hydrogens last, ±0.4 kJ/mol)

## CC(=O)[C@H]1CC[C@H](C=O)C[C@H]1N

| conformer | shape | relative energy (kJ/mol) |
| --- | --- | --- |
| 1 | C1-C2-C4-C5 53°; C6-C7-C8-O9 -1°; C10-C11-N12-H26 -171°; C2 on C4 equatorial; C8 on C7 equatorial; N12 on C11 axial; hydrogen bond N12-H···O3 2.22 Å | 0.0 |
| 2 | C1-C2-C4-C5 51°; C6-C7-C8-O9 119°; C10-C11-N12-H26 -51°; C2 on C4 equatorial; C8 on C7 equatorial; N12 on C11 axial; hydrogen bond N12-H···O3 2.25 Å | 3.9 |
| 3 | C1-C2-C4-C5 85°; C6-C7-C8-O9 -129°; C10-C11-N12-H26 -68°; C2 on C4 axial; C8 on C7 axial; N12 on C11 equatorial | 5.1 |
| 4 | C1-C2-C4-C5 -177°; C6-C7-C8-O9 -124°; C10-C11-N12-H26 64°; C2 on C4 equatorial; C8 on C7 equatorial; N12 on C11 axial | 5.7 |
| 5 | C1-C2-C4-C5 133°; C6-C7-C8-O9 -132°; C10-C11-N12-H26 -166°; C2 on C4 axial; C8 on C7 axial; N12 on C11 equatorial | 9.1 |

## CC(=O)[C@H]1CC[C@H](C=O)C[C@@H]1N

| conformer | shape | relative energy (kJ/mol) |
| --- | --- | --- |
| 1 | C1-C2-C4-C5 81°; C6-C7-C8-O9 0°; C10-C11-N12-H26 167°; C2 on C4 equatorial; C8 on C7 equatorial; N12 on C11 equatorial | 0.0 |
| 2 | C1-C2-C4-C5 81°; C6-C7-C8-O9 119°; C10-C11-N12-H26 49°; C2 on C4 equatorial; C8 on C7 equatorial; N12 on C11 equatorial | 2.7 |
| 3 | C1-C2-C4-C5 81°; C6-C7-C8-O9 -2°; C10-C11-N12-H26 174°; C2 on C4 equatorial; C8 on C7 equatorial; N12 on C11 equatorial | 3.5 |
| 4 | C1-C2-C4-C5 125°; C6-C7-C8-O9 -120°; C10-C11-N12-H26 -47°; C2 on C4 equatorial; C8 on C7 equatorial; N12 on C11 equatorial | 3.8 |
| 5 | C1-C2-C4-C5 -82°; C6-C7-C8-O9 -124°; C10-C11-N12-H26 55°; C2 on C4 equatorial; C8 on C7 equatorial; N12 on C11 equatorial | 6.1 |

## CC(=O)[C@H]1CC[C@@H](C=O)C[C@H]1N

| conformer | shape | relative energy (kJ/mol) |
| --- | --- | --- |
| 1 | C1-C2-C4-C5 55°; C6-C7-C8-O9 -19°; C10-C11-N12-H26 -62°; C2 on C4 equatorial; C8 on C7 axial; N12 on C11 axial; hydrogen bond N12-H···O3 2.21 Å | 0.0 |
| 2 | C1-C2-C4-C5 46°; C6-C7-C8-O9 -3°; C10-C11-N12-H26 -164°; C2 on C4 equatorial; C8 on C7 axial; N12 on C11 axial | 5.9 |
| 3 | C1-C2-C4-C5 -175°; C6-C7-C8-O9 -7°; C10-C11-N12-H26 -51°; C2 on C4 equatorial; C8 on C7 axial; N12 on C11 axial | 8.1 |
| 4 | C1-C2-C4-C5 78°; C6-C7-C8-O9 -3°; C10-C11-N12-H26 -175°; C2 on C4 axial; C8 on C7 equatorial; N12 on C11 equatorial | 8.4 |
| 5 | C1-C2-C4-C5 -14°; C6-C7-C8-O9 178°; C10-C11-N12-H26 -164°; C2 on C4 equatorial; C8 on C7 axial; N12 on C11 axial | 10.6 |

## CC(=O)[C@H]1CC[C@@H](C=O)C[C@@H]1N

| conformer | shape | relative energy (kJ/mol) |
| --- | --- | --- |
| 1 | C1-C2-C4-C5 83°; C6-C7-C8-O9 136°; C10-C11-N12-H26 50°; C2 on C4 equatorial; C8 on C7 axial; N12 on C11 equatorial | 0.0 |
| 2 | C1-C2-C4-C5 -82°; C6-C7-C8-O9 130°; C10-C11-N12-H26 -60°; C2 on C4 equatorial; C8 on C7 axial; N12 on C11 equatorial | 2.5 |
| 3 | C1-C2-C4-C5 50°; C6-C7-C8-O9 127°; C10-C11-N12-H26 57°; C2 on C4 axial; C8 on C7 equatorial; N12 on C11 axial | 8.1 |
| 4 | C1-C2-C4-C5 50°; C6-C7-C8-O9 -1°; C10-C11-N12-H26 -54°; C2 on C4 axial; C8 on C7 equatorial; N12 on C11 axial | 9.5 |